# Calculated geometry of Cl[C@H]1CCC[C@@H](/C=N/c2ccccc2)CC1, C14H18ClN (gas phase, Å, at the energy minimum)

Rotational constants (GHz): 1.282, 0.160, 0.154

34
Cl[C@H]1CCC[C@@H](/C=N/c2ccccc2)CC1 C14H18ClN
C 2.932 2.149 1.847
C -1.682 0.353 -2.787
C 0.465 0.236 0.397
H -1.343 0.740 -3.746
H -3.713 -1.623 0.088
H 0.324 0.738 -2.139
C -0.488 0.056 -1.880
H 1.070 -0.678 0.327
H 1.577 -0.846 2.670
C 2.028 1.087 1.855
H -3.539 -0.455 -3.469
Cl -1.912 -1.834 -4.393
H 3.682 -0.995 3.959
H -0.111 -0.954 -2.064
H 4.819 2.882 2.541
C -1.761 -0.782 0.207
H -1.239 -1.743 0.278
C -0.806 0.256 -0.393
H -1.240 1.251 -0.267
H 5.312 0.865 3.893
H 2.695 3.029 1.266
H -3.598 -0.068 -0.696
C -3.070 -1.014 -0.547
C 2.301 -0.044 2.626
C 4.117 2.061 2.565
H -2.283 1.144 -2.330
H -2.042 -2.443 -1.775
C 4.396 0.927 3.323
H -1.984 -0.474 1.230
C -2.874 -1.745 -1.877
C 3.482 -0.119 3.358
C -2.602 -0.828 -3.062
H -3.750 -2.349 -2.116
N 0.835 1.222 1.110